Computed conformers (gas phase, atoms numbered as in the SMILES, hydrogens last, from a machine-learned potential, ±0.4 kJ/mol):

NS(=O)(=O)c1cc(CCC[C@@H]2N[C@]3([N+](=O)[O-])CC[C@@H]3S2)c[nH]1:

conformer: shape, ΔE (kJ/mol)
1: H23-N1-S2-O3 -12°; N1-S2-C5-C6 78°; C6-C7-C8-C9 -64°; C7-C8-C9-C10 -56°; C8-C9-C10-C11 84°, 0.0
2: H23-N1-S2-O3 163°; N1-S2-C5-C6 87°; C6-C7-C8-C9 -120°; C7-C8-C9-C10 45°; C8-C9-C10-C11 51°; hydrogen bond N1-H···O16 2.25 Å, 6.4
3: H23-N1-S2-O3 -5°; N1-S2-C5-C6 -89°; C6-C7-C8-C9 66°; C7-C8-C9-C10 54°; C8-C9-C10-C11 54°, 11.0
4: H23-N1-S2-O3 179°; N1-S2-C5-C6 -83°; C6-C7-C8-C9 65°; C7-C8-C9-C10 -177°; C8-C9-C10-C11 -59°, 13.2

[N-]=[N+]=NC(=O)c1ncccc1CN:

1: N2-N3-C4-O5 1°; N3-C4-C6-N7 25°; C10-C11-C12-N13 98°; C11-C12-N13-H19 66°; hydrogen bond N13-H···O5 2.26 Å, 0.0
2: N2-N3-C4-O5 1°; N3-C4-C6-N7 30°; C10-C11-C12-N13 92°; C11-C12-N13-H19 -169°, 1.3
3: N2-N3-C4-O5 -1°; N3-C4-C6-N7 -19°; C10-C11-C12-N13 10°; C11-C12-N13-H19 -168°, 2.4

NCc1ccc(F)o1:

1: H9-N1-C2-C3 -55°; N1-C2-C3-C4 113°, 0.0
2: H9-N1-C2-C3 61°; N1-C2-C3-C4 113°, 5.2

14
NCc1ccc(F)o1 conformer 1, 0.0 kJ/mol
N 0.741 -0.543 2.263
C 0.953 -0.968 0.881
C 0.186 -0.219 -0.149
C 0.523 0.629 -1.149
C -0.699 1.061 -1.776
C -1.662 0.426 -1.082
F -2.970 0.431 -1.190
O -1.188 -0.351 -0.101
H 0.933 0.447 2.348
H -0.231 -0.668 2.512
H 2.011 -0.865 0.640
H 0.714 -2.030 0.819
H 1.525 0.917 -1.414
H -0.835 1.733 -2.602

14
NCc1ccc(F)o1 conformer 2, 5.2 kJ/mol
N -1.815 -0.215 1.428
C -1.154 -0.962 0.355
C 0.056 -0.248 -0.113
C 1.385 -0.496 -0.062
C 2.052 0.612 -0.695
C 1.048 1.429 -1.064
F 1.041 2.590 -1.677
O -0.165 0.960 -0.744
H -2.099 0.693 1.083
H -2.661 -0.694 1.707
H -0.831 -1.924 0.749
H -1.805 -1.157 -0.504
H 1.844 -1.362 0.381
H 3.103 0.773 -0.844

CCc1cccc2cc(NC(C)=O)[nH]c12:

1: C1-C2-C3-C4 -103°; C8-C9-N10-C11 179°; C9-N10-C11-C12 -178°; hydrogen bond N14-H···O13 2.01 Å, 0.0
2: C1-C2-C3-C4 -101°; C8-C9-N10-C11 -84°; C9-N10-C11-C12 -4°, 20.8
3: C1-C2-C3-C4 104°; C8-C9-N10-C11 -99°; C9-N10-C11-C12 -8°, 20.9
4: C1-C2-C3-C4 102°; C8-C9-N10-C11 -3°; C9-N10-C11-C12 -178°, 24.9